Geometry and vibrations, calculated (isolated molecules, Å, at the energy minimum)

C=CCNS(=O)(=O)CN(C)C, C6H14N2O2S:

Harmonic vibrations (cm^-1): 33, 50, 72, 87, 122, 168, 182, 245, 249, 271, 312, 338, 339, 388, 413, 455, 481, 507, 572, 623, 682, 788, 869, 887, 930, 949, 950, 1007, 1024, 1071, 1079, 1103, 1126, 1157, 1168, 1196, 1198, 1271, 1299, 1314, 1315, 1348, 1364, 1394, 1446, 1455, 1459, 1468, 1483, 1496, 1505, 1509, 1517, 1523, 1697, 2961, 2964, 2993, 3008, 3081, 3097, 3103, 3106, 3128, 3144, 3160, 3174, 3240, 3554
Zero-point energy: 554.3 kJ/mol
Entropy at 298.15 K (vibrations below 60 cm^-1 counted as 60): 472.9 J/(mol K)
Rotational constants (GHz): 1.189, 0.682, 0.509

25
C6H14N2O2S
C -3.2757 -1.6592 1.3012
C -2.0270 -1.8816 1.7049
C -0.8316 -1.6569 0.8362
N 0.0504 -0.6735 1.4685
S 1.5826 -0.5360 0.9283
O 2.1925 0.4914 1.7088
O 2.1386 -1.8488 0.8557
C 1.4438 0.0433 -0.7612
N 0.6694 1.2577 -0.8459
C -0.0416 1.3381 -2.1133
C 1.4932 2.4451 -0.6482
H -4.1184 -1.8404 1.9520
H -3.4854 -1.2954 0.3036
H -1.8265 -2.2350 2.7088
H -1.1559 -1.3371 -0.1596
H -0.2535 -2.5744 0.7340
H -0.3637 0.2442 1.5740
H 0.9509 -0.7647 -1.3009
H 2.4729 0.1287 -1.1335
H 0.6395 1.3876 -2.9745
H -0.6609 2.2328 -2.1170
H -0.6900 0.4714 -2.2317
H 2.2327 2.5604 -1.4536
H 2.0123 2.3785 0.3029
H 0.8517 3.3239 -0.6397

CC(C)c1nc(S)cs1, C6H9NS2:

Harmonic vibrations (cm^-1): 24, 74, 116, 138, 213, 231, 259, 289, 304, 344, 431, 441, 581, 597, 681, 723, 732, 855, 895, 923, 929, 938, 978, 1090, 1117, 1138, 1140, 1215, 1308, 1342, 1397, 1401, 1418, 1476, 1493, 1498, 1507, 1516, 1536, 2724, 3040, 3041, 3044, 3119, 3121, 3125, 3129, 3262
Zero-point energy: 364.2 kJ/mol
Entropy at 298.15 K (vibrations below 60 cm^-1 counted as 60): 419.4 J/(mol K)
Rotational constants (GHz): 1.911, 0.768, 0.621

18
C6H9NS2
C -2.1268 0.2539 -0.1097
C -0.8057 0.8787 -0.5528
C -0.4399 2.0730 0.3258
C 0.2898 -0.1468 -0.5084
N 0.6665 -0.7534 0.5833
C 1.6859 -1.6341 0.3206
S 2.3777 -2.5810 1.6278
C 2.0922 -1.7031 -0.9803
S 1.1577 -0.6179 -1.9190
H -2.9268 0.9919 -0.1561
H -2.3969 -0.5900 -0.7429
H -2.0402 -0.1029 0.9155
H -0.9013 1.2151 -1.5878
H 0.4973 2.5262 0.0054
H -1.2236 2.8285 0.2805
H -0.3263 1.7492 1.3593
H 1.5541 -2.0734 2.5491
H 2.8663 -2.3140 -1.4101

C=C[C@@H](C=O)O/C=C/S(C)(=O)=O, C7H10O4S:

Harmonic vibrations (cm^-1): 40, 45, 68, 90, 110, 114, 184, 216, 234, 236, 299, 306, 336, 361, 420, 489, 510, 517, 595, 641, 651, 766, 798, 863, 885, 954, 974, 977, 987, 996, 1015, 1035, 1103, 1127, 1173, 1243, 1260, 1288, 1314, 1343, 1353, 1356, 1380, 1400, 1449, 1462, 1462, 1668, 1693, 1791, 2967, 3042, 3060, 3160, 3165, 3176, 3182, 3216, 3225, 3254
Zero-point energy: 436.8 kJ/mol
Entropy at 298.15 K (vibrations below 60 cm^-1 counted as 60): 483.4 J/(mol K)
Rotational constants (GHz): 1.757, 0.374, 0.352

22
C7H10O4S
C 0.9176 1.1884 1.9226
C -0.3402 0.7927 2.0942
C -1.4223 0.9394 1.0624
C -2.4403 1.9524 1.5644
O -3.2054 1.7038 2.4576
O -0.9557 1.4420 -0.1813
C -0.3898 0.5729 -1.0339
C -0.1259 -0.7204 -0.8203
S 0.5202 -1.6561 -2.1402
C 2.1737 -2.0092 -1.6294
O 0.5909 -0.8162 -3.3007
O -0.1895 -2.8994 -2.1847
H 1.2504 1.6234 0.9910
H 1.6413 1.0806 2.7162
H -0.6734 0.3690 3.0332
H -1.9451 -0.0093 0.9104
H -2.4054 2.9327 1.0607
H -0.1620 1.0329 -1.9852
H -0.3109 -1.2566 0.0974
H 2.1464 -2.5415 -0.6827
H 2.7269 -1.0786 -1.5470
H 2.5984 -2.6429 -2.4048

O=C(OCBr)n1c(CC(F)(F)F)nc2c1CCCC2, C11H12BrF3N2O2:

Harmonic vibrations (cm^-1): 24, 29, 45, 45, 51, 79, 100, 125, 161, 215, 226, 231, 290, 302, 318, 321, 352, 390, 401, 424, 455, 502, 538, 541, 580, 628, 653, 658, 668, 692, 754, 773, 797, 837, 850, 860, 896, 926, 938, 970, 979, 982, 1022, 1088, 1107, 1115, 1128, 1164, 1167, 1189, 1192, 1268, 1270, 1279, 1286, 1291, 1304, 1322, 1335, 1358, 1370, 1381, 1389, 1405, 1428, 1442, 1465, 1481, 1484, 1492, 1497, 1506, 1584, 1662, 1826, 3029, 3033, 3037, 3040, 3086, 3087, 3093, 3096, 3108, 3137, 3174, 3227
Zero-point energy: 610.4 kJ/mol
Entropy at 298.15 K (vibrations below 60 cm^-1 counted as 60): 570.4 J/(mol K)
Rotational constants (GHz): 0.337, 0.209, 0.138

31
C11H12BrF3N2O2
O -0.7000 2.8071 -0.6707
C -0.8935 1.6712 -0.3475
O -2.1075 1.1329 -0.1046
C -3.1970 1.9548 -0.4327
Br -3.6716 1.7528 -2.3021
N 0.0928 0.7123 -0.1498
C 1.4399 0.9772 0.0913
C 2.0116 2.3336 0.3203
C 1.7842 2.8223 1.7328
F 2.3898 2.0496 2.6351
F 0.4818 2.8521 2.0531
F 2.2584 4.0630 1.8821
N 2.1289 -0.1210 0.1845
C 1.2285 -1.1570 -0.0101
C -0.0272 -0.6849 -0.2133
C -1.2286 -1.5077 -0.5360
C -0.7529 -2.9196 -0.8956
C 0.3073 -3.4359 0.0761
C 1.5868 -2.6021 -0.0073
H -4.0394 1.6059 0.1472
H -2.9682 3.0013 -0.2777
H 1.5937 3.0739 -0.3544
H 3.0865 2.2628 0.1768
H -1.7881 -1.0761 -1.3659
H -1.9091 -1.5391 0.3176
H -1.6101 -3.5922 -0.9162
H -0.3309 -2.9042 -1.9037
H -0.0874 -3.3902 1.0945
H 0.5304 -4.4814 -0.1346
H 2.2519 -2.8156 0.8294
H 2.1388 -2.8457 -0.9188

C#CCS(=O)(=O)[C@@H]1C[C@@H]([C@H](O)n2cnnc2C(F)(F)F)CCS1, C12H14F3N3O3S2:

Harmonic vibrations (cm^-1): 15, 27, 41, 46, 58, 67, 85, 114, 124, 124, 156, 168, 197, 208, 234, 238, 249, 276, 298, 301, 323, 332, 358, 373, 378, 408, 418, 438, 470, 483, 520, 537, 562, 577, 613, 652, 664, 676, 678, 691, 707, 738, 744, 753, 777, 788, 836, 870, 890, 906, 942, 967, 980, 1011, 1023, 1045, 1054, 1091, 1120, 1127, 1134, 1155, 1163, 1172, 1185, 1188, 1210, 1231, 1244, 1250, 1267, 1279, 1282, 1303, 1325, 1335, 1352, 1356, 1387, 1406, 1424, 1435, 1446, 1448, 1468, 1479, 1488, 1500, 1531, 1563, 2184, 3038, 3040, 3062, 3066, 3069, 3084, 3091, 3094, 3101, 3125, 3129, 3291, 3457, 3825
Zero-point energy: 707.0 kJ/mol
Entropy at 298.15 K (vibrations below 60 cm^-1 counted as 60): 649.8 J/(mol K)
Rotational constants (GHz): 0.339, 0.165, 0.133

37
C12H14F3N3O3S2
C 0.9364 3.5693 2.3853
C 1.3863 2.4586 2.5018
C 1.9135 1.1098 2.5947
S 2.8838 0.6324 1.1519
O 3.0208 -0.7956 1.2270
O 4.0400 1.4696 1.1159
C 1.8383 1.0617 -0.2542
C 0.4179 0.5070 -0.1716
C 0.3051 -0.9997 -0.4014
C -1.1193 -1.4701 -0.1138
O -1.1911 -2.8374 -0.3931
N -2.1469 -0.7507 -0.8804
C -2.3636 -0.7919 -2.2268
N -3.3649 -0.0255 -2.5710
N -3.8508 0.5496 -1.4186
C -3.1180 0.1019 -0.4370
C -3.3682 0.4206 1.0020
F -4.4051 1.2165 1.1459
F -2.3054 1.0086 1.5759
F -3.5985 -0.7052 1.7011
C 0.8261 -1.3955 -1.7808
C 2.3174 -1.1217 -1.8912
S 2.7140 0.6410 -1.7699
H 0.5453 4.5531 2.2997
H 2.6275 1.0061 3.4128
H 1.1263 0.3688 2.7222
H 1.8102 2.1513 -0.2271
H -0.0188 0.7849 0.7892
H -0.1611 1.0328 -0.9353
H 0.9156 -1.5203 0.3401
H -1.3433 -1.2673 0.9337
H -2.0017 -3.1908 -0.0174
H -1.7903 -1.4068 -2.8956
H 0.3105 -0.8300 -2.5600
H 0.6452 -2.4578 -1.9470
H 2.6916 -1.4084 -2.8731
H 2.8753 -1.6688 -1.1339

C#CCS(=O)(=O)[C@@H]1C[C@H]([C@H](O)n2cnnc2C(F)(F)F)CCS1, C12H14F3N3O3S2:

Harmonic vibrations (cm^-1): 12, 25, 28, 45, 57, 68, 87, 104, 117, 122, 133, 148, 197, 214, 219, 243, 250, 269, 284, 316, 318, 346, 352, 373, 380, 402, 408, 420, 446, 465, 483, 525, 561, 574, 576, 627, 664, 673, 682, 696, 699, 740, 750, 752, 806, 824, 852, 859, 889, 903, 942, 968, 987, 1032, 1038, 1055, 1064, 1087, 1106, 1122, 1132, 1148, 1154, 1165, 1182, 1191, 1212, 1228, 1232, 1248, 1277, 1282, 1296, 1306, 1326, 1334, 1348, 1357, 1392, 1392, 1409, 1435, 1437, 1451, 1467, 1473, 1484, 1496, 1534, 1570, 2186, 3014, 3024, 3035, 3047, 3054, 3061, 3082, 3104, 3110, 3113, 3120, 3279, 3458, 3823
Zero-point energy: 704.9 kJ/mol
Entropy at 298.15 K (vibrations below 60 cm^-1 counted as 60): 655.0 J/(mol K)
Rotational constants (GHz): 0.331, 0.160, 0.140

37
C12H14F3N3O3S2
C -1.0222 -2.6810 -2.2464
C 0.1574 -2.5071 -2.4113
C 1.5811 -2.3154 -2.6135
S 2.4971 -1.8507 -1.1392
O 3.8692 -1.8074 -1.5422
O 2.0780 -2.6776 -0.0505
C 2.0069 -0.1677 -0.7383
C 0.6063 -0.0848 -0.1459
C 0.3040 1.3206 0.3747
C -1.0764 1.3600 1.0187
O -1.2705 2.6406 1.5500
N -1.2081 0.3572 2.0755
C -0.4295 0.2259 3.1871
N -0.8373 -0.7631 3.9375
N -1.9319 -1.3213 3.3145
C -2.1280 -0.6398 2.2206
C -3.2363 -0.8901 1.2522
F -4.0129 -1.8760 1.6434
F -3.9937 0.2128 1.1040
F -2.7608 -1.1855 0.0306
C 0.3731 2.3677 -0.7354
C 1.7510 2.4414 -1.3694
S 2.2552 0.9031 -2.1745
H -2.0609 -2.8360 -2.0871
H 2.0733 -3.2457 -2.9022
H 1.7952 -1.5617 -3.3703
H 2.7588 0.0793 0.0199
H -0.1274 -0.3594 -0.9053
H 0.5398 -0.8184 0.6587
H 1.0328 1.5856 1.1494
H -1.8320 1.1196 0.2694
H -2.1851 2.7263 1.8318
H 0.3979 0.8766 3.4074
H -0.3659 2.1257 -1.5040
H 0.1200 3.3442 -0.3238
H 1.7766 3.1919 -2.1578
H 2.5055 2.7103 -0.6282